Proton affinities of N=C(CF)B(O)O (computed, gas phase, 298.15 K, machine-learned potential, ±0.4 kcal/mol):

| ion formed | atom | proton affinity (kcal/mol) |
| --- | --- | --- |
| [NH2+]=C(CF)B(O)O | N | 221.4 |
| N=C(CF)B(O)[OH2+] | O | 181.6 |